**Bond lengths and angles, calculated (isolated molecules, atoms numbered as in the SMILES, hydrogens last)**

C=C[C@@H](OC(=O)Cc1ccc(F)cc1)C(C)(C)C:

bond	length (Å)
C1=C2	1.331
C2-C3	1.495
C3-O4	1.451
O4-C5	1.343
C5=O6	1.204
C5-C7	1.512
C7-C8	1.509
C8:C9	1.394
C9:C10	1.390
C10:C11	1.383
C11-F12	1.343
C11:C13	1.383
C13:C14	1.390
C3-C15	1.539
C15-C16	1.529
C15-C17	1.527
C15-C18	1.527
C14:C8	1.394

angle	value (degrees)
C1-C2-C3	123.1
C2-C3-O4	106.1
C2-C3-C15	115.1
O4-C3-C15	108.6
C3-O4-C5	117.6
O4-C5-O6	125.2
O4-C5-C7	110.1
O6-C5-C7	124.7
C5-C7-C8	109.7
C7-C8-C9	120.2
C7-C8-C14	120.8
C9-C8-C14	118.9
C8-C9-C10	120.9
C9-C10-C11	118.4

CC(=O)Nc1cc([Si](C)(C)C)nc(O)n1:

bond	length (Å)
C1-C2	1.508
C2=O3	1.212
C2-N4	1.378
N4-C5	1.388
C5:C6	1.397
C6:C7	1.389
C7-Si8	1.891
Si8-C9	1.863
Si8-C10	1.863
Si8-C11	1.864
C7:N12	1.352
N12:C13	1.327
C13-O14	1.340
C13:N15	1.325
N15:C5	1.332

angle	value (degrees)
C1-C2-O3	122.6
C1-C2-N4	113.9
O3-C2-N4	123.5
C2-N4-C5	128.5
N4-C5-C6	124.6
N4-C5-N15	112.7
C6-C5-N15	122.7
C5-C6-C7	116.5
C6-C7-Si8	123.5
C6-C7-N12	121.4
Si8-C7-N12	115.1
C7-Si8-C9	107.6
C7-Si8-C10	107.3
C7-Si8-C11	108.7

Nc1ccc([C@@H]2C[C@@H]2/C=C\C(F)F)cc1:

bond	length (Å)
N1-C2	1.397
C2:C3	1.397
C3:C4	1.386
C4:C5	1.396
C5-C6	1.490
C6-C7	1.494
C7-C8	1.512
C8-C9	1.470
C9=C10	1.336
C10-C11	1.483
C11-F12	1.363
C11-F13	1.367
C5:C14	1.393
C14:C15	1.390
C15:C2	1.395
C8-C6	1.523

angle	value (degrees)
N1-C2-C3	120.6
N1-C2-C15	120.7
C3-C2-C15	118.6
C2-C3-C4	120.4
C3-C4-C5	121.3
C4-C5-C6	120.4
C4-C5-C14	117.9
C6-C5-C14	121.7
C5-C6-C7	121.3
C5-C6-C8	120.8
C7-C6-C8	60.2
C6-C7-C8	60.9
C7-C8-C9	118.4
C7-C8-C6	59.0

Nc1ccc([C@@H]2C[C@H]2/C=C/C(F)F)cc1:

bond	length (Å)
N1-C2	1.398
C2:C3	1.395
C3:C4	1.389
C4:C5	1.393
C5-C6	1.490
C6-C7	1.496
C7-C8	1.513
C8-C9	1.467
C9=C10	1.333
C10-C11	1.488
C11-F12	1.358
C11-F13	1.366
C5:C14	1.395
C14:C15	1.388
C15:C2	1.396
C8-C6	1.514

angle	value (degrees)
N1-C2-C3	120.7
N1-C2-C15	120.6
C3-C2-C15	118.6
C2-C3-C4	120.4
C3-C4-C5	121.3
C4-C5-C6	121.2
C4-C5-C14	117.9
C6-C5-C14	120.9
C5-C6-C7	120.5
C5-C6-C8	119.6
C7-C6-C8	60.4
C6-C7-C8	60.4
C7-C8-C9	119.0
C7-C8-C6	59.2